## Electron affinities of radicals, calculated (gas phase, 298.15 K, machine-learned potential, ±0.6 kcal/mol)

radical: anion, electron affinity (kcal/mol)
Cc1nnc(C=NOC#N)c([N]N)n1: Cc1nnc(C=NOC#N)c([N-]N)n1, 67.2
Cc1nnc(C=NOC#N)c(N[NH])n1: Cc1nnc(C=NOC#N)c(N[NH-])n1, 50.3